Effects of one substituent (calculated, gas phase, 298.15 K, machine-learned potential, ±0.5 kcal/mol)

**Bond dissociation enthalpy**

substituent: molecule, product, bond dissociation enthalpy (kcal/mol)
formyl: COc1cocc1C=O, COc1co[c]c1C=O + [H], 120.3
methyl: COc1cocc1C, COc1co[c]c1C + [H], 119.4
amino: COc1cocc1N, COc1co[c]c1N + [H], 120.3
methoxy: COc1cocc1OC, COc1[c]occ1OC + [H], 120.2
cyano: COc1cocc1C#N, COc1co[c]c1C#N + [H], 120.7
carboxy: COc1cocc1C(=O)O, COc1co[c]c1C(=O)O + [H], 120.4
isopropyl: COc1cocc1C(C)C, COc1co[c]c1C(C)C + [H], 119.2
cyclopropyl: COc1cocc1C1CC1, COc1co[c]c1C1CC1 + [H], 119.6
aminomethyl: COc1cocc1CN, COc1co[c]c1CN + [H], 119.4
H: COc1ccoc1, COc1c[c]oc1 + [H], 119.4
carbamoyl: COc1cocc1C(N)=O, COc1co[c]c1C(N)=O + [H], 121.2
hydroxymethyl: COc1cocc1CO, COc1co[c]c1CO + [H], 119.7

hydroxymethyl: NCNC(=O)NCCO, N[CH]NC(=O)NCCO + [H], 92.8
hydroxy: NCNC(=O)NCO, N[CH]NC(=O)NCO + [H], 92.7
phenyl: NCNC(=O)NCc1ccccc1, N[CH]NC(=O)NCc1ccccc1 + [H], 92.3
tert-butyl: CC(C)(C)CNC(=O)NCN, CC(C)(C)CNC(=O)N[CH]N + [H], 92.6
dimethylamino: CN(C)CNC(=O)NCN, CN(C)CNC(=O)N[CH]N + [H], 94.9
H: CNC(=O)NCN, CNC(=O)N[CH]N + [H], 92.3
acetamido: CC(=O)NCNC(=O)NCN, CC(=O)NCNC(=O)N[CH]N + [H], 93.1
methyl: CCNC(=O)NCN, CCNC(=O)N[CH]N + [H], 92.0
fluoro: NCNC(=O)NCF, N[CH]NC(=O)NCF + [H], 92.6
benzyl: NCNC(=O)NCCc1ccccc1, N[CH]NC(=O)NCCc1ccccc1 + [H], 91.8
aminomethyl: NCCNC(=O)NCN, N[CH]NC(=O)NCCN + [H], 92.1
ethynyl: C#CCNC(=O)NCN, C#CCNC(=O)N[CH]N + [H], 92.2

**Deprotonation enthalpy**

substituent: molecule, product, deprotonation enthalpy (kcal/mol)
carboxymethyl: CS(=O)(=O)CC(=O)C(=O)CCC(=O)O, CS(=O)(=O)CC(=O)C(=O)[CH-]CC(=O)O, 319.7
acetamido: CC(=O)NCC(=O)C(=O)CS(C)(=O)=O, CC(=O)N[CH-]C(=O)C(=O)CS(C)(=O)=O, 327.0
isopropenyl: C=C(C)CC(=O)C(=O)CS(C)(=O)=O, C=C(C)[CH-]C(=O)C(=O)CS(C)(=O)=O, 330.3
tert-butyl: CC(C)(C)CC(=O)C(=O)CS(C)(=O)=O, CC(C)(C)[CH-]C(=O)C(=O)CS(C)(=O)=O, 337.7
cyclobutyl: CS(=O)(=O)CC(=O)C(=O)CC1CCC1, CS(=O)(=O)CC(=O)C(=O)[CH-]C1CCC1, 340.8
H: CC(=O)C(=O)CS(C)(=O)=O, [CH2-]C(=O)C(=O)CS(C)(=O)=O, 342.3
trifluoromethoxy: CS(=O)(=O)CC(=O)C(=O)COC(F)(F)F, CS(=O)(=O)CC(=O)C(=O)[CH-]OC(F)(F)F, 327.7
allyl: C=CCCC(=O)C(=O)CS(C)(=O)=O, C=CC[CH-]C(=O)C(=O)CS(C)(=O)=O, 337.9
methylsulfonyl: CS(=O)(=O)CC(=O)C(=O)CS(C)(=O)=O, CS(=O)(=O)[CH-]C(=O)C(=O)CS(C)(=O)=O, 323.4